## Computed geometry (gas phase, Å, at the energy minimum)

### FC(F)/C=C\CCl, C4H5ClF2

Rotational constants (GHz): 4.870, 0.851, 0.819

12
FC(F)/C=C\CCl C4H5ClF2
C 0.1599 -0.3698 -0.9551
F -2.0276 0.7226 1.2716
H -1.4562 -1.5219 -0.2785
H -0.0920 0.4740 1.6402
C -0.7591 -0.7247 -0.0574
H 1.0681 1.4368 -1.6293
H 0.2027 -0.9082 -1.8931
Cl 2.8166 0.0683 -0.8937
C 1.1537 0.7294 -0.8096
H 1.0739 1.2673 0.1276
C -0.9416 -0.1012 1.2816
F -1.1983 -1.0727 2.1957

### N#CCNC(=S)Nc1ccccc1, C9H9N3S

Rotational constants (GHz): 0.938, 0.456, 0.325

22
N#CCNC(=S)Nc1ccccc1 C9H9N3S
H 1.8367 -1.4855 -2.9178
H -2.5080 2.1626 0.4936
C 0.7569 -1.4259 -2.7703
C 0.1697 1.8926 2.5474
H -1.7764 -0.1134 -0.1183
C 0.6118 0.6309 2.1720
N 0.4154 -1.0429 -1.4184
C -1.6313 1.7396 0.9624
C -1.2135 0.4634 0.6018
N 0.3695 -1.3857 0.8578
C -0.0771 -0.0863 1.1950
N -0.2518 0.3380 -4.4243
H 0.6857 -1.9883 1.5985
C -0.9447 2.4564 1.9353
S 1.2175 -3.4273 -0.5774
H -1.2789 3.4435 2.2190
H 0.3491 -2.4136 -2.9773
C 0.1915 -0.4475 -3.7023
C 0.6414 -1.8799 -0.3815
H 0.2394 -0.0685 -1.2320
H 1.4916 0.1973 2.6273
H 0.7055 2.4402 3.3093

### CS[C@@H]1[C@@H]2CCN[C@@H]2O[C@@H]1NC(C)=O, C9H16N2O2S

Rotational constants (GHz): 0.809, 0.550, 0.432

30
CS[C@@H]1[C@@H]2CCN[C@@H]2O[C@@H]1NC(C)=O C9H16N2O2S
H -0.0475 2.2777 0.2359
N -0.6723 0.4906 1.0271
H -3.3189 0.6513 2.7850
N 1.8092 -1.1488 1.3423
H 1.1712 -2.4792 -1.5912
H -2.4246 1.5782 -3.1642
H 2.3390 -0.4252 -1.6783
H -0.0449 -1.8301 -0.4937
H -2.2577 -0.7573 2.5559
O -2.3885 1.9133 0.6494
C -1.5782 1.7632 -2.5068
H 2.4338 -1.2230 2.1327
H -1.9267 2.2445 -1.5963
H 1.0471 1.4902 -1.7127
C -1.9524 0.9036 1.1828
C 0.5534 0.6893 -1.1599
H 2.7860 -2.6916 0.2232
C 1.5717 -0.4321 -0.9073
H 3.2387 0.1583 0.4456
C 0.2831 1.2430 0.2534
O 1.5570 1.1772 0.8630
C 2.1659 -0.0397 0.4666
C 1.7829 -2.3507 0.5082
S -0.8627 0.1523 -2.1280
C 1.0218 -1.8552 -0.7140
H 1.2803 -3.1653 1.0259
H -0.3131 -0.3162 1.5124
H -3.5812 -0.4291 1.4219
C -2.8183 0.0260 2.0505
H -0.8539 2.3850 -3.0296